Computed conformers of CP(C)c1ccc(OC(F)(F)F)s1 (gas phase, atoms numbered as in the SMILES, hydrogens last, ±0.004 eV)

{"conformer": "1", "shape": "C1-P2-C4-C5 -130°; C6-C7-O8-C9 -87°; C7-O8-C9-F10 62°", "relative_energy_ev": 0.000}
{"conformer": "2", "shape": "C1-P2-C4-C5 -129°; C6-C7-O8-C9 -1°; C7-O8-C9-F10 -60°", "relative_energy_ev": 0.036}
{"conformer": "3", "shape": "C1-P2-C4-C5 -51°; C6-C7-O8-C9 1°; C7-O8-C9-F10 180°", "relative_energy_ev": 0.105}
{"conformer": "4", "shape": "C1-P2-C4-C5 -51°; C6-C7-O8-C9 179°; C7-O8-C9-F10 -180°", "relative_energy_ev": 0.143}